A distorted molecule: calculated positions (bohr) and forces (hartree/bohr, ±0.00018); atoms in the order of the SMILES, hydrogens last

[SiH3][C@@H](Br)CCC1CC1

Energy above the relaxed shape: 0.2740 hartree

{"atoms": ["Si", "C", "Br", "C", "C", "C", "C", "C", "H", "H", "H", "H", "H", "H", "H", "H", "H", "H", "H", "H", "H"],
 "positions": [[-6.171, -1.394, -0.268], [-2.477, -0.951, -0.776], [-1.69, -2.034, -4.235], [-1.492, 1.778, -0.939], [1.435, 1.824, -0.586], [2.644, 0.607, 1.501], [3.385, -1.776, 0.943], [5.363, -0.013, 0.798], [-7.435, 0.593, -2.267], [-6.514, -0.079, 2.486], [-7.0, -3.547, -0.842], [-1.462, -2.275, 0.505], [-2.163, 1.923, 1.7], [-2.522, 3.118, -1.523], [1.736, 1.761, -2.567], [1.683, 4.633, -0.102], [2.343, 1.23, 3.352], [3.599, -3.498, 2.316], [3.639, -2.497, -1.034], [6.259, 1.026, -0.523], [6.734, 0.28, 2.25]],
 "forces": [[0.0571, 0.1792, 0.0211], [-0.0269, 0.002, -0.0224], [-0.0014, -0.0219, -0.0172], [0.0606, -0.143, 0.2199], [-0.0795, 0.1556, -0.0185], [0.0012, 0.0621, -0.0207], [0.0451, -0.2044, -0.0328], [0.044, 0.0489, 0.091], [0.0147, -0.0251, 0.026], [-0.002, -0.025, -0.0307], [-0.0421, -0.1173, -0.0202], [-0.0002, 0.0178, -0.0103], [0.013, 0.0127, -0.0584], [-0.0725, 0.0988, -0.0644], [0.0474, -0.0151, -0.0132], [-0.0011, -0.0749, -0.0168], [-0.0109, 0.0057, 0.021], [-0.0073, 0.0397, -0.0225], [-0.0441, -0.0015, 0.0147], [0.007, 0.0156, -0.0735], [-0.0022, -0.0097, 0.0278]]}